## Conformers, calculated (isolated molecules, atoms numbered as in the SMILES, hydrogens last, from a machine-learned potential, ±0.004 eV)

### CN(c1ncnnc1NN)[C@@H]1CN1

conformer: shape | relative energy (eV)
1: C1-N2-C3-N4 0°; N7-C8-N9-N10 13°; C8-N9-N10-H19 31°; C1-N2-C11-C12 -59°; hydrogen bond N9-H···N13 1.98 Å | 0.000
2: C1-N2-C3-N4 -12°; N7-C8-N9-N10 -10°; C8-N9-N10-H19 80°; C1-N2-C11-C12 -72°; hydrogen bond N9-H···N13 1.90 Å | 0.008
3: C1-N2-C3-N4 124°; N7-C8-N9-N10 14°; C8-N9-N10-H19 -91°; C1-N2-C11-C12 140° | 0.035
4: C1-N2-C3-N4 9°; N7-C8-N9-N10 6°; C8-N9-N10-H19 26°; C1-N2-C11-C12 -48°; hydrogen bond N9-H···N13 2.06 Å | 0.084
5: C1-N2-C3-N4 119°; N7-C8-N9-N10 14°; C8-N9-N10-H19 22°; C1-N2-C11-C12 149° | 0.087

### CC(=O)CN(C)c1cnccn1

1: C1-C2-C4-N5 165°; C2-C4-N5-C6 81°; C4-N5-C7-C8 167° | 0.000
2: C1-C2-C4-N5 -40°; C2-C4-N5-C6 -71°; C4-N5-C7-C8 -171° | 0.055
3: C1-C2-C4-N5 -33°; C2-C4-N5-C6 -74°; C4-N5-C7-C8 -177° | 0.056

### C/C=C/C=N/CO

1: C2-C3-C4-N5 180°; C4-N5-C6-O7 127°; N5-C6-O7-H16 46° | 0.000
2: C2-C3-C4-N5 -180°; C4-N5-C6-O7 -1°; N5-C6-O7-H16 -179° | 0.022
3: C2-C3-C4-N5 179°; C4-N5-C6-O7 -178°; N5-C6-O7-H16 -4° | 0.057
4: C2-C3-C4-N5 -6°; C4-N5-C6-O7 127°; N5-C6-O7-H16 46° | 0.117
5: C2-C3-C4-N5 179°; C4-N5-C6-O7 -176°; N5-C6-O7-H16 -179° | 0.192

### C/C=C\C=N/CO

1: C2-C3-C4-N5 180°; C4-N5-C6-O7 180°; N5-C6-O7-H16 -1° | 0.000
2: C2-C3-C4-N5 -175°; C4-N5-C6-O7 -69°; N5-C6-O7-H16 -58° | 0.067
3: C2-C3-C4-N5 -172°; C4-N5-C6-O7 -71°; N5-C6-O7-H16 -59° | 0.067
4: C2-C3-C4-N5 57°; C4-N5-C6-O7 139°; N5-C6-O7-H16 38° | 0.087

### C/C=C\C=N\CO

1: C2-C3-C4-N5 180°; C4-N5-C6-O7 128°; N5-C6-O7-H16 45° | 0.000
2: C2-C3-C4-N5 -180°; C4-N5-C6-O7 0°; N5-C6-O7-H16 -180° | 0.012
3: C2-C3-C4-N5 180°; C4-N5-C6-O7 -179°; N5-C6-O7-H16 -2° | 0.057
4: C2-C3-C4-N5 22°; C4-N5-C6-O7 126°; N5-C6-O7-H16 52° | 0.108
5: C2-C3-C4-N5 -180°; C4-N5-C6-O7 179°; N5-C6-O7-H16 -179° | 0.193

### CC(=O)N[C@@H]1C[C@@](Br)(O[C@@]23CCC[C@H]2CSC3)CCS1

1: C1-C2-N4-C5 -177°; C2-N4-C5-C6 -113°; C6-C7-O9-C10 -148°; C7-O9-C10-C11 90°; N4 on C5 equatorial; Br8 on C7 equatorial; O9 on C7 axial | 0.000
2: C1-C2-N4-C5 178°; C2-N4-C5-C6 -91°; C6-C7-O9-C10 -117°; C7-O9-C10-C11 70°; N4 on C5 equatorial; Br8 on C7 equatorial; O9 on C7 axial | 0.029
3: C1-C2-N4-C5 -179°; C2-N4-C5-C6 -100°; C6-C7-O9-C10 174°; C7-O9-C10-C11 63°; N4 on C5 equatorial; Br8 on C7 equatorial; O9 on C7 axial | 0.066
4: C1-C2-N4-C5 174°; C2-N4-C5-C6 -68°; C6-C7-O9-C10 -36°; C7-O9-C10-C11 86°; N4 on C5 axial; Br8 on C7 axial; O9 on C7 equatorial | 0.123
5: C1-C2-N4-C5 -180°; C2-N4-C5-C6 -147°; C6-C7-O9-C10 104°; C7-O9-C10-C11 82°; N4 on C5 axial; Br8 on C7 axial; O9 on C7 equatorial | 0.193